## Heats of reaction, calculated (gas phase, 298.15 K, ±3 kJ/mol)

| reaction | type | heat of reaction (kJ/mol) | Gibbs energy of reaction (kJ/mol) |
| --- | --- | --- | --- |
| CSc1cccc(NCCc2ccccc2)c1 + O[N+](=O)[O-] (nitric acid) -> CSc1cccc(NCCc2ccc([N+](=O)[O-])cc2)c1 + O (water) | nitration of the aromatic ring with nitric acid | -128.5 | -121.7 |
| CSc1cccc(NCCc2ccccc2)c1 + ClCl (chlorine) -> CSc1cccc(NC(Cl)Cc2ccccc2)c1 + Cl (hydrogen chloride) | chlorination of a saturated carbon | -140.7 | -138.4 |
| CSc1cccc(NCN(C)C)c1 + ClCl (chlorine) -> CSc1cc(NCN(C)C)ccc1Cl + Cl (hydrogen chloride) | chlorination of the aromatic ring | -115.4 | -114.2 |
| CSc1cccc(NCN(C)C)c1 + ClCl (chlorine) -> CSc1cc(Cl)cc(NCN(C)C)c1 + Cl (hydrogen chloride) | chlorination of the aromatic ring | -124.8 | -123.0 |
| CSc1cccc(NCN)c1 + O[N+](=O)[O-] (nitric acid) -> CSc1cc(NCN)cc([N+](=O)[O-])c1 + O (water) | nitration of the aromatic ring with nitric acid | -130.8 | -124.8 |
| CSc1cccc(NCN)c1 + ClCl (chlorine) -> CSc1cc(Cl)cc(NCN)c1 + Cl (hydrogen chloride) | chlorination of the aromatic ring | -125.0 | -122.9 |
| CSc1cccc(NCO)c1 + O[N+](=O)[O-] (nitric acid) -> CSc1cc(NCO)ccc1[N+](=O)[O-] + O (water) | nitration of the aromatic ring with nitric acid | -108.7 | -103.1 |
| CSc1cccc(NCO)c1 -> CSc1cccc(NC=O)c1 + [H][H] (hydrogen) | loss of hydrogen from the alcohol | 15.8 | -19.8 |
| CSc1cccc(NCOC(C)=O)c1 + O[N+](=O)[O-] (nitric acid) -> CSc1cccc(NCOC(C)=O)c1[N+](=O)[O-] + O (water) | nitration of the aromatic ring with nitric acid | -105.4 | -98.7 |
| CSc1cccc(NCOC(C)=O)c1 + ClCl (chlorine) -> CC(=O)OCNc1cccc(SCCl)c1 + Cl (hydrogen chloride) | chlorination of a saturated carbon | -111.9 | -106.8 |
| CSc1cccc(NCS(C)(=O)=O)c1 + O[N+](=O)[O-] (nitric acid) -> CSc1cc(NCS(C)(=O)=O)ccc1[N+](=O)[O-] + O (water) | nitration of the aromatic ring with nitric acid | -104.4 | -97.9 |
| CSc1cccc(NCS(C)(=O)=O)c1 + ClCl (chlorine) -> CSc1cccc(NCS(=O)(=O)CCl)c1 + Cl (hydrogen chloride) | chlorination of a saturated carbon | -94.8 | -91.3 |
| Cc1cccc(NCC#N)c1 + O (water) -> Cc1cccc(NCC(N)=O)c1 | addition of water to the C≡N bond | -92.4 | -44.1 |
| Cc1cccc(NCC#N)c1 + ClCl (chlorine) -> N#CCNc1cccc(CCl)c1 + Cl (hydrogen chloride) | chlorination of a saturated carbon | -114.2 | -109.7 |
| Cc1cccc(NCC(C)C)c1 + C (methane) -> CCC (propane) + CCNc1cccc(C)c1 | exchange of groups with methane | 18.7 | 9.2 |
| Cc1cccc(NCC(C)C)c1 + ClCl (chlorine) -> Cc1cc(Cl)cc(NCC(C)C)c1 + Cl (hydrogen chloride) | chlorination of the aromatic ring | -126.3 | -124.1 |
| Cc1cccc(NCC(F)(F)F)c1 + ClCl (chlorine) -> FC(F)(F)CNc1cccc(CCl)c1 + Cl (hydrogen chloride) | chlorination of a saturated carbon | -114.5 | -109.7 |
| Cc1cccc(NCC(F)(F)F)c1 + O[N+](=O)[O-] (nitric acid) -> Cc1cccc(NCC(F)(F)F)c1[N+](=O)[O-] + O (water) | nitration of the aromatic ring with nitric acid | -121.9 | -110.7 |
| Cc1cccc(NCC2CC2)c1 + [H][H] (hydrogen) -> Cc1cccc(NCC(C)C)c1 | opening of the three-membered ring with hydrogen | -156.6 | -122.4 |
| Cc1cccc(NCC2CC2)c1 + C (methane) -> CC1CC1 (methylcyclopropane) + CNc1cccc(C)c1 | exchange of groups with methane | 21.4 | 12.3 |
| Cc1cccc(NCC=O)c1 + [H][H] (hydrogen) -> Cc1cccc(NCCO)c1 | hydrogenation of the C=O bond | -72.6 | -35.3 |
| Cc1cccc(NCC=O)c1 + ClCl (chlorine) -> Cc1ccc(Cl)c(NCC=O)c1 + Cl (hydrogen chloride) | chlorination of the aromatic ring | -126.5 | -124.0 |
| Cc1cccc(NCCN)c1 + ClCl (chlorine) -> NCCNc1cccc(CCl)c1 + Cl (hydrogen chloride) | chlorination of a saturated carbon | -116.5 | -111.8 |
| Cc1cccc(NCCN)c1 + ClCl (chlorine) -> Cc1cccc(NC(Cl)CN)c1 + Cl (hydrogen chloride) | chlorination of a saturated carbon | -141.3 | -138.3 |